Bonds broken and formed, calculated (gas phase, 298.15 K, bond dissociation enthalpies in kJ/mol, from a machine-learned potential, ±3 kJ/mol)

C=Cc1cc(S)ccc1Cc1ccccc1 + Br → BrCc1ccccc1 + C=Cc1cccc(S)c1: ΔH 26.6 kJ/mol
  broken: C-C in C=Cc1cc(S)ccc1Cc1ccccc1 378.9, Br-H in Br 364.7
  formed: C-Br in BrCc1ccccc1 244.8, C-H in C=Cc1cccc(S)c1 472.2